**Conformers (calculated, isolated molecules, atoms numbered as in the SMILES, hydrogens last, ±0.4 kJ/mol)**

NCOC(=O)NC[N+](=O)[O-]:

conformer: shape | energy above the lowest (kJ/mol)
1: H11-N1-C2-O3 -61°; N1-C2-O3-C4 -179°; C2-O3-C4-O5 -1°; O3-C4-N6-C7 -166°; C4-N6-C7-N8 76° | 0.00
2: H11-N1-C2-O3 62°; N1-C2-O3-C4 175°; C2-O3-C4-O5 2°; O3-C4-N6-C7 16°; C4-N6-C7-N8 67° | 5.02
3: H11-N1-C2-O3 117°; N1-C2-O3-C4 180°; C2-O3-C4-O5 2°; O3-C4-N6-C7 166°; C4-N6-C7-N8 -76° | 13.20

O=C(NCBr)OCBr:

1: O1-C2-N3-C4 -14°; C2-N3-C4-Br5 -85°; O1-C2-O6-C7 -7°; C2-O6-C7-Br8 -86° | 0.00
2: O1-C2-N3-C4 -14°; C2-N3-C4-Br5 -84°; O1-C2-O6-C7 0°; C2-O6-C7-Br8 179° | 9.63
3: O1-C2-N3-C4 165°; C2-N3-C4-Br5 -77°; O1-C2-O6-C7 -1°; C2-O6-C7-Br8 178° | 14.10